Computed conformers of CS(=O)(=O)[C@@H]1CN[C@H]2CCC[C@@H](/N=C\[C@@H]3CCCSCC3)[C@H]2C1 (isolated molecules, atoms numbered as in the SMILES, hydrogens last, ±0.1 kcal/mol)

conformer  shape                                                                                                                                                                                                              relative energy (kcal/mol)
1          C1-S2-C5-C6 60°; C11-C12-N13-C14 -149°; N13-C14-C15-C16 -127°; S2 on C5 axial; C9 on C8 axial; C12 on C22 equatorial; N7 on C8 equatorial; N13 on C12 equatorial; C23 on C22 axial                                 0.00
2          C1-S2-C5-C6 -76°; C11-C12-N13-C14 -139°; N13-C14-C15-C16 60°; S2 on C5 axial; C9 on C8 axial; C12 on C22 equatorial; N7 on C8 equatorial; N13 on C12 equatorial; C23 on C22 axial; hydrogen bond N7-H···O4 2.26 Å  1.02
3          C1-S2-C5-C6 179°; C11-C12-N13-C14 -133°; N13-C14-C15-C16 63°; S2 on C5 axial; C9 on C8 axial; C12 on C22 equatorial; N7 on C8 equatorial; N13 on C12 equatorial; C23 on C22 axial                                  1.24
4          C1-S2-C5-C6 -171°; C11-C12-N13-C14 -91°; N13-C14-C15-C16 -95°                                                                                                                                                      2.56
5          C1-S2-C5-C6 -166°; C11-C12-N13-C14 -143°; N13-C14-C15-C16 -143°                                                                                                                                                    3.11